## Bond strengths, calculated (gas phase, 298.15 K, from a machine-learned potential, ±0.02 eV)

### Oc1cccnc1C(F)(F)F

bond: radicals formed | bond dissociation enthalpy (eV)
C-F: Oc1cccnc1[C](F)F + fluorine atom, [F] | 5.167
C-H: Oc1[c]ccnc1C(F)(F)F + hydrogen atom, [H] | 4.982
C-H: Oc1c[c]cnc1C(F)(F)F + hydrogen atom, [H] | 4.920
C-O: hydroxyl radical, [OH] + FC(F)(F)c1[c]cccn1 | 4.848
C-H: Oc1cc[c]nc1C(F)(F)F + hydrogen atom, [H] | 4.725
C-C: Oc1[c]nccc1 + F[C](F)F | 4.434
O-H: [O]c1cccnc1C(F)(F)F + hydrogen atom, [H] | 3.991

### Oc1cccnc1O

C-H: Oc1[c]ccnc1O + hydrogen atom, [H] | 4.980
C-O: Oc1[c]nccc1 + hydroxyl radical, [OH] | 4.966
C-H: Oc1c[c]cnc1O + hydrogen atom, [H] | 4.957
C-O: hydroxyl radical, [OH] + Oc1[c]cccn1 | 4.928
C-H: Oc1cc[c]nc1O + hydrogen atom, [H] | 4.774
O-H: [O]c1ncccc1O + hydrogen atom, [H] | 3.776
O-H: [O]c1cccnc1O + hydrogen atom, [H] | 3.671

### Oc1cccnc1S

C-H: Oc1[c]ccnc1S + hydrogen atom, [H] | 4.920
C-H: Oc1c[c]cnc1S + hydrogen atom, [H] | 4.916
C-O: hydroxyl radical, [OH] + Sc1[c]cccn1 | 4.852
C-H: Oc1cc[c]nc1S + hydrogen atom, [H] | 4.718
C-S: Oc1[c]nccc1 + sulfanyl radical, [SH] | 3.640
O-H: [O]c1cccnc1S + hydrogen atom, [H] | 3.588
S-H: Oc1cccnc1[S] + hydrogen atom, [H] | 3.405

### Oc1ncccc1-c1ccccc1

C-C: Oc1[c]cccn1 + phenyl radical, [c]1ccccc1 | 5.147
C-H: Oc1nc[c]cc1-c1ccccc1 + hydrogen atom, [H] | 4.968
C-O: hydroxyl radical, [OH] + [c]1ncccc1-c1ccccc1 | 4.905
C-H: Oc1ncccc1-c1cc[c]cc1 + hydrogen atom, [H] | 4.895
C-H: Oc1ncccc1-c1c[c]ccc1 + hydrogen atom, [H] | 4.883
C-H: Oc1ncc[c]c1-c1ccccc1 + hydrogen atom, [H] | 4.880
C-H: Oc1ncccc1-c1[c]cccc1 + hydrogen atom, [H] | 4.871
C-H: Oc1n[c]ccc1-c1ccccc1 + hydrogen atom, [H] | 4.718
O-H: [O]c1ncccc1-c1ccccc1 + hydrogen atom, [H] | 4.090